Calculated conformers (isolated molecules, atoms numbered as in the SMILES, hydrogens last, ±0.004 eV)

CN(C)CC(=N)OCBr:

{"conformer": "1", "shape": "C1-N2-C4-C5 -160°; N2-C4-C5-N6 16°; C4-C5-O7-C8 178°; C5-O7-C8-Br9 -84°", "energy_above_the_lowest_ev": 0.000}
{"conformer": "2", "shape": "C1-N2-C4-C5 77°; N2-C4-C5-N6 19°; C4-C5-O7-C8 -178°; C5-O7-C8-Br9 -178°", "energy_above_the_lowest_ev": 0.077}
{"conformer": "3", "shape": "C1-N2-C4-C5 63°; N2-C4-C5-N6 -117°; C4-C5-O7-C8 -174°; C5-O7-C8-Br9 83°", "energy_above_the_lowest_ev": 0.128}
{"conformer": "4", "shape": "C1-N2-C4-C5 -67°; N2-C4-C5-N6 115°; C4-C5-O7-C8 -178°; C5-O7-C8-Br9 83°", "energy_above_the_lowest_ev": 0.143}
{"conformer": "5", "shape": "C1-N2-C4-C5 -63°; N2-C4-C5-N6 90°; C4-C5-O7-C8 177°; C5-O7-C8-Br9 -180°", "energy_above_the_lowest_ev": 0.208}

C[C@@]1(CO)CC[C@@H](OC(=O)c2cn[nH]n2)[C@H](S(C)(=O)=O)S1:

{"conformer": "1", "shape": "C1-C2-C3-O4 173°; C2-C3-O4-H27 85°; C6-C7-O8-C9 -82°; C7-O8-C9-O10 3°; O8-C9-C11-C12 -175°; hydrogen bond O4-H···O19 1.81 Å", "energy_above_the_lowest_ev": 0.000}
{"conformer": "2", "shape": "C1-C2-C3-O4 -57°; C2-C3-O4-H27 -69°; C6-C7-O8-C9 -82°; C7-O8-C9-O10 1°; O8-C9-C11-C12 -179°", "energy_above_the_lowest_ev": 0.039}
{"conformer": "3", "shape": "C1-C2-C3-O4 62°; C2-C3-O4-H27 158°; C6-C7-O8-C9 -83°; C7-O8-C9-O10 2°; O8-C9-C11-C12 179°", "energy_above_the_lowest_ev": 0.071}
{"conformer": "4", "shape": "C1-C2-C3-O4 -54°; C2-C3-O4-H27 -73°; C6-C7-O8-C9 -85°; C7-O8-C9-O10 10°; O8-C9-C11-C12 17°; C1 on C2 axial; C3 on C2 equatorial; O8 on C7 equatorial; S17 on C16 equatorial", "energy_above_the_lowest_ev": 0.076}
{"conformer": "5", "shape": "C1-C2-C3-O4 -54°; C2-C3-O4-H27 -67°; C6-C7-O8-C9 70°; C7-O8-C9-O10 -3°; O8-C9-C11-C12 -176°; C1 on C2 axial; C3 on C2 equatorial; O8 on C7 equatorial; S17 on C16 equatorial", "energy_above_the_lowest_ev": 0.110}

CP(C)[C@@H](O)CC(=O)Cc1ccncc1:

{"conformer": "1", "shape": "C1-P2-C4-O5 -48°; P2-C4-O5-H23 -174°; P2-C4-C6-C7 175°; C4-C6-C7-O8 9°; C6-C7-C9-C10 81°; hydrogen bond O5-H···O8 2.07 Å", "energy_above_the_lowest_ev": 0.000}
{"conformer": "2", "shape": "C1-P2-C4-O5 -49°; P2-C4-O5-H23 -172°; P2-C4-C6-C7 173°; C4-C6-C7-O8 8°; C6-C7-C9-C10 -167°; hydrogen bond O5-H···O8 2.10 Å", "energy_above_the_lowest_ev": 0.033}
{"conformer": "3", "shape": "C1-P2-C4-O5 63°; P2-C4-O5-H23 85°; P2-C4-C6-C7 -61°; C4-C6-C7-O8 -59°; C6-C7-C9-C10 59°; hydrogen bond O5-H···O8 1.99 Å", "energy_above_the_lowest_ev": 0.068}
{"conformer": "4", "shape": "C1-P2-C4-O5 67°; P2-C4-O5-H23 -172°; P2-C4-C6-C7 -178°; C4-C6-C7-O8 0°; C6-C7-C9-C10 171°; hydrogen bond O5-H···O8 2.13 Å", "energy_above_the_lowest_ev": 0.091}
{"conformer": "5", "shape": "C1-P2-C4-O5 177°; P2-C4-O5-H23 176°; P2-C4-C6-C7 169°; C4-C6-C7-O8 49°; C6-C7-C9-C10 63°; hydrogen bond O5-H···O8 2.04 Å", "energy_above_the_lowest_ev": 0.122}

C(=N/c1ccc2ncccc2c1)/c1ncccn1:

{"conformer": "1", "shape": "C1-N2-C3-C4 120°; N2-C1-C13-N14 -36°", "energy_above_the_lowest_ev": 0.000}
{"conformer": "2", "shape": "C1-N2-C3-C4 61°; N2-C1-C13-N14 31°", "energy_above_the_lowest_ev": 0.012}

C=C[C@@H](O/C=C/CC)c1ccccc1:

{"conformer": "1", "shape": "C1-C2-C3-O4 0°; C2-C3-O4-C5 -166°; C3-O4-C5-C6 -1°; C5-C6-C7-C8 118°; C2-C3-C9-C10 96°", "energy_above_the_lowest_ev": 0.000}
{"conformer": "2", "shape": "C1-C2-C3-O4 1°; C2-C3-O4-C5 -165°; C3-O4-C5-C6 -3°; C5-C6-C7-C8 -118°; C2-C3-C9-C10 96°", "energy_above_the_lowest_ev": 0.005}
{"conformer": "3", "shape": "C1-C2-C3-O4 2°; C2-C3-O4-C5 -166°; C3-O4-C5-C6 -1°; C5-C6-C7-C8 1°; C2-C3-C9-C10 -80°", "energy_above_the_lowest_ev": 0.032}
{"conformer": "4", "shape": "C1-C2-C3-O4 133°; C2-C3-O4-C5 -76°; C3-O4-C5-C6 0°; C5-C6-C7-C8 -118°; C2-C3-C9-C10 88°", "energy_above_the_lowest_ev": 0.047}
{"conformer": "5", "shape": "C1-C2-C3-O4 134°; C2-C3-O4-C5 -75°; C3-O4-C5-C6 2°; C5-C6-C7-C8 121°; C2-C3-C9-C10 83°", "energy_above_the_lowest_ev": 0.048}

C=C[C@@H](O/C=C\CC)c1ccccc1:

{"conformer": "1", "shape": "C1-C2-C3-O4 1°; C2-C3-O4-C5 -169°; C3-O4-C5-C6 -139°; C5-C6-C7-C8 116°; C2-C3-C9-C10 119°", "energy_above_the_lowest_ev": 0.000}
{"conformer": "2", "shape": "C1-C2-C3-O4 0°; C2-C3-O4-C5 -172°; C3-O4-C5-C6 -158°; C5-C6-C7-C8 120°; C2-C3-C9-C10 103°", "energy_above_the_lowest_ev": 0.002}
{"conformer": "3", "shape": "C1-C2-C3-O4 -1°; C2-C3-O4-C5 -172°; C3-O4-C5-C6 170°; C5-C6-C7-C8 109°; C2-C3-C9-C10 -70°", "energy_above_the_lowest_ev": 0.013}
{"conformer": "4", "shape": "C1-C2-C3-O4 122°; C2-C3-O4-C5 -69°; C3-O4-C5-C6 179°; C5-C6-C7-C8 118°; C2-C3-C9-C10 70°", "energy_above_the_lowest_ev": 0.023}
{"conformer": "5", "shape": "C1-C2-C3-O4 124°; C2-C3-O4-C5 -67°; C3-O4-C5-C6 167°; C5-C6-C7-C8 -123°; C2-C3-C9-C10 74°", "energy_above_the_lowest_ev": 0.024}